**Calculated acidities (gas phase, 298.15 K, from a machine-learned potential, ±2 kJ/mol)**

**COC(CC=O)(OC)C1CO1**

ion formed	atom	deprotonation enthalpy (kJ/mol)
COC([CH-]C=O)(OC)C1CO1	C	1490

**COC(CC=O)(OC)S(C)=O**

ion formed	atom	deprotonation enthalpy (kJ/mol)
COC([CH-]C=O)(OC)S(C)=O	C	1460
[CH2-]S(=O)C(CC=O)(OC)OC	C	1532

**COC(CC=O)OC**

ion formed	atom	deprotonation enthalpy (kJ/mol)
COC([CH-]C=O)OC	C	1491

**COC(CCC#N)(OC)B(O)O**

ion formed	atom	deprotonation enthalpy (kJ/mol)
COC(CCC#N)(OC)B([O-])O	O	1443

**COC(CCC#N)(OC)OC(F)(F)F**

ion formed	atom	deprotonation enthalpy (kJ/mol)
COC(C[CH-]C#N)(OC)OC(F)(F)F	C	1521

**COC(CCC#N)(OC)S(C)=O**

ion formed	atom	deprotonation enthalpy (kJ/mol)
[CH2-]S(=O)C(CCC#N)(OC)OC	C	1523
COC(C[CH-]C#N)(OC)S(C)=O	C	1525

**COC(CCC(=O)O)(CC(=O)O)OC**

ion formed	atom	deprotonation enthalpy (kJ/mol)
COC(CCC(=O)O)(CC(=O)[O-])OC	O	1358
COC(CCC(=O)[O-])(CC(=O)O)OC	O	1408
COC([CH-]C(=O)O)(CCC(=O)O)OC	C	1461
COC(C[CH-]C(=O)O)(CC(=O)O)OC	C	1463

**COC(CCC(C)=O)OC**

ion formed	atom	deprotonation enthalpy (kJ/mol)
COC(C[CH-]C(C)=O)OC	C	1515
[CH2-]C(=O)CCC(OC)OC	C	1529